## Enthalpies of homolysis (calculated, isolated molecules, 298.15 K, ±2 kJ/mol)

### Nc1ccc(C2NC(=O)C2C(F)(F)F)cc1

bond,radicals formed,enthalpy of homolysis (kJ/mol)
C-N,amino radical ([NH2]) + O=C1NC(c2cc[c]cc2)C1C(F)(F)F,439
C-C,Nc1cc[c]cc1 + O=C1N[CH]C1C(F)(F)F,439
C-C,Nc1ccc(C2[CH]C(=O)N2)cc1 + F[C](F)F,414
C-F,Nc1ccc(C2NC(=O)C2[C](F)F)cc1 + fluorine atom ([F]),528
N-H,[NH]c1ccc(C2NC(=O)C2C(F)(F)F)cc1 + hydrogen atom ([H]),384
C-H,Nc1[c]cc(C2NC(=O)C2C(F)(F)F)cc1 + hydrogen atom ([H]),474
C-H,Nc1c[c]c(C2NC(=O)C2C(F)(F)F)cc1 + hydrogen atom ([H]),473
C-H,Nc1ccc([C]2NC(=O)C2C(F)(F)F)cc1 + hydrogen atom ([H]),366
N-H,Nc1ccc(C2[N]C(=O)C2C(F)(F)F)cc1 + hydrogen atom ([H]),460
C-H,Nc1ccc(C2NC(=O)[C]2C(F)(F)F)cc1 + hydrogen atom ([H]),433

### CC(=O)Nc1ccccc1Cl

bond,radicals formed,enthalpy of homolysis (kJ/mol)
C-C,methyl radical ([CH3]) + O=[C]Nc1ccccc1Cl,371
C-N,acetyl radical (C[C]=O) + [NH]c1ccccc1Cl,349
C-N,CC([NH])=O + Clc1[c]cccc1,470
C-Cl,CC(=O)Nc1[c]cccc1 + chlorine atom ([Cl]),411
C-H,[CH2]C(=O)Nc1ccccc1Cl + hydrogen atom ([H]),410
N-H,CC(=O)[N]c1ccccc1Cl + hydrogen atom ([H]),413
C-H,CC(=O)Nc1[c]cccc1Cl + hydrogen atom ([H]),473
C-H,CC(=O)Nc1c[c]ccc1Cl + hydrogen atom ([H]),473
C-H,CC(=O)Nc1cc[c]cc1Cl + hydrogen atom ([H]),475
C-H,CC(=O)Nc1ccc[c]c1Cl + hydrogen atom ([H]),478

### C=CCCC(CN)C(=O)O

bond,radicals formed,enthalpy of homolysis (kJ/mol)
C-C,vinyl radical ([CH]=C) + [CH2]CC(CN)C(=O)O,418
C-C,allyl radical ([CH2]C=C) + [CH2]C(CN)C(=O)O,312
C-C,[CH2]CC=C + NC[CH]C(=O)O,351
C-C,C=CCC[CH]C(=O)O + [CH2]N,320
C-N,[CH2]C(CCC=C)C(=O)O + amino radical ([NH2]),368
C-C,C=CCC[CH]CN + O=[C]O,389
C-O,C=CCCC([C]=O)CN + hydroxyl radical ([OH]),461
C-H,[CH]=CCCC(CN)C(=O)O + hydrogen atom ([H]),465
C-H,C=[C]CCC(CN)C(=O)O + hydrogen atom ([H]),452
C-H,C=C[CH]CC(CN)C(=O)O + hydrogen atom ([H]),353
C-H,C=CC[CH]C(CN)C(=O)O + hydrogen atom ([H]),414
C-H,C=CCC[C](CN)C(=O)O + hydrogen atom ([H]),385
C-H,C=CCCC([CH]N)C(=O)O + hydrogen atom ([H]),384
N-H,C=CCCC(C[NH])C(=O)O + hydrogen atom ([H]),422
O-H,C=CCCC(CN)C([O])=O + hydrogen atom ([H]),460

### B(CC1CC1)Oc1ccccc1

bond,radicals formed,enthalpy of homolysis (kJ/mol)
C-B,[BH]Oc1ccccc1 + [CH2]C1CC1,414
C-C,[CH2]BOc1ccccc1 + [CH]1CC1,379
B-O,[BH]CC1CC1 + phenoxy radical ([O]c1ccccc1),500
C-O,[O]BCC1CC1 + phenyl radical ([c]1ccccc1),392
B-H,[B](CC1CC1)Oc1ccccc1 + hydrogen atom ([H]),436
C-H,B([CH]C1CC1)Oc1ccccc1 + hydrogen atom ([H]),363
C-H,B(C[C]1CC1)Oc1ccccc1 + hydrogen atom ([H]),439
C-H,B(CC1[CH]C1)Oc1ccccc1 + hydrogen atom ([H]),454
C-H,B(CC1CC1)Oc1[c]cccc1 + hydrogen atom ([H]),476
C-H,B(CC1CC1)Oc1c[c]ccc1 + hydrogen atom ([H]),468
C-H,B(CC1CC1)Oc1cc[c]cc1 + hydrogen atom ([H]),475